Computed conformers of C=C[C@H](OC(C)=O)S/C=C/C (isolated molecules, atoms numbered as in the SMILES, hydrogens last, from a machine-learned potential, ±0.1 kcal/mol)

conformer,shape,ΔE (kcal/mol)
1,C1-C2-C3-O4 3°; C2-C3-O4-C5 139°; C3-O4-C5-C6 177°; C2-C3-S8-C9 -167°; C3-S8-C9-C10 -136°,0.00
2,C1-C2-C3-O4 -128°; C2-C3-O4-C5 140°; C3-O4-C5-C6 176°; C2-C3-S8-C9 -178°; C3-S8-C9-C10 -131°,0.48
3,C1-C2-C3-O4 -124°; C2-C3-O4-C5 149°; C3-O4-C5-C6 175°; C2-C3-S8-C9 56°; C3-S8-C9-C10 -136°,1.12
4,C1-C2-C3-O4 -115°; C2-C3-O4-C5 91°; C3-O4-C5-C6 -177°; C2-C3-S8-C9 59°; C3-S8-C9-C10 -136°,1.36